**Reaction thermochemistry (calculated, gas phase, 298.15 K, ±0.02 to 0.05 eV)**

reaction	type	heat of reaction (eV)
C#CCCc1cccc(O)c1 + O[N+](=O)[O-] (nitric acid) ⇌ C#CCCc1ccc([N+](=O)[O-])c(O)c1 + O (water)	nitration of the aromatic ring with nitric acid	-1.483
C#CCCc1cccc(O)c1 + ClCl (chlorine) ⇌ C#CC(Cl)Cc1cccc(O)c1 + Cl (hydrogen chloride)	chlorination of a saturated carbon	-1.167
C=Cc1nc(O)c[nH]1 + [H][H] (hydrogen) ⇌ CCc1nc(O)c[nH]1	hydrogenation of the C=C bond	-1.206
C=Cc1nc(O)c[nH]1 + BrBr (bromine) ⇌ Oc1c[nH]c(C(Br)CBr)n1	addition of bromine to the C=C bond	-1.095
CSc1cc(C(N)=O)ccn1 + OO (hydrogen peroxide) ⇌ CS(=O)c1cc(C(N)=O)ccn1 + O (water)	oxidation of the sulfur atom with hydrogen peroxide	-2.146
CSc1cc(C(N)=O)ccn1 + O (water) ⇌ CSc1cc(C(=O)O)ccn1 + N (ammonia)	hydrolysis of the C(=O)-N bond	0.025
CCOc1ccccc1C(O)C(CO)c1ccccc1 + ClCl (chlorine) ⇌ CCOc1ccccc1C(O)C(Cl)(CO)c1ccccc1 + Cl (hydrogen chloride)	chlorination of a saturated carbon	-1.220
CCOc1ccccc1C(O)C(CO)c1ccccc1 + O[N+](=O)[O-] (nitric acid) ⇌ CCOc1ccccc1C(O)C(CO)c1ccccc1[N+](=O)[O-] + O (water)	nitration of the aromatic ring with nitric acid	-1.198
FCc1[nH]cc(C(F)(F)F)c1Cl + ClCl (chlorine) ⇌ FCc1[nH]c(Cl)c(C(F)(F)F)c1Cl + Cl (hydrogen chloride)	chlorination of the aromatic ring	-1.025
FCc1[nH]cc(C(F)(F)F)c1Cl + ClCl (chlorine) ⇌ FC(Cl)c1[nH]cc(C(F)(F)F)c1Cl + Cl (hydrogen chloride)	chlorination of a saturated carbon	-1.303
O=C1C=CCC(CO)C1 + Cl (hydrogen chloride) ⇌ O=C1CC(Cl)CC(CO)C1	addition of hydrogen chloride to the C=C bond	-0.528
O=C1C=CCC(CO)C1 + O (water) ⇌ O=C1CC(O)CC(CO)C1	addition of water to the C=C bond	-0.334
COC(=O)c1ccc2ccc(C(F)(F)F)nc2c1 + C (methane) ⇌ COC=O (methyl formate) + Cc1ccc2ccc(C(F)(F)F)nc2c1	exchange of groups with methane	0.374
COC(=O)c1ccc2ccc(C(F)(F)F)nc2c1 + ClCl (chlorine) ⇌ COC(=O)c1ccc2c(Cl)cc(C(F)(F)F)nc2c1 + Cl (hydrogen chloride)	chlorination of the aromatic ring	-1.233
C1CC2NCSC2CO1 + ClCl (chlorine) ⇌ ClC1COCC2SCNC12 + Cl (hydrogen chloride)	chlorination of a saturated carbon	-1.248
C1CC2NCSC2CO1 + ClCl (chlorine) ⇌ ClC1OCCC2NCSC21 + Cl (hydrogen chloride)	chlorination of a saturated carbon	-1.389
Cc1ccc(N=CC=COc2ccccc2)cc1 + Br (hydrogen bromide) ⇌ Cc1ccc(N=CC(Br)COc2ccccc2)cc1	addition of hydrogen bromide to the C=C bond	-0.436
Cc1ccc(N=CC=COc2ccccc2)cc1 + BrBr (bromine) ⇌ Cc1ccc(N=CC(Br)C(Br)Oc2ccccc2)cc1	addition of bromine to the C=C bond	-1.002
NC(=O)C1CN(C(F)(F)F)CCO1 + C (methane) ⇌ CC1CN(C(F)(F)F)CCO1 + NC=O (formamide)	exchange of groups with methane	0.321
NC(=O)C1CN(C(F)(F)F)CCO1 + O (water) ⇌ N (ammonia) + O=C(O)C1CN(C(F)(F)F)CCO1	hydrolysis of the C(=O)-N bond	0.211
CCC1C=CC(CCl)C=C1 + [H][H] (hydrogen) ⇌ CCC1C=CC(CCl)CC1	hydrogenation of the C=C bond	-1.167
CCC1C=CC(CCl)C=C1 + Br (hydrogen bromide) ⇌ CCC1C=CC(CCl)CC1Br	addition of hydrogen bromide to the C=C bond	-0.702
CN=C(CC(C)(C)C)OC + [H][H] (hydrogen) ⇌ CNC(CC(C)(C)C)OC	hydrogenation of the C=N bond	-0.486
CN=C(CC(C)(C)C)OC + C (methane) ⇌ CCC(C)(C)C + CN=COC	exchange of groups with methane	0.292